Reaction energies, calculated (isolated molecules, 298.15 K, ±3 kJ/mol)

reaction: type | ΔH (kJ/mol) | ΔG (kJ/mol)
Fc1cccc(Cl)c1F + Cl ⇌ Fc1ccccc1F + ClCl: reverse of the chlorination of the aromatic ring | 109 | 109